A molecule relaxed and distorted, computed positions (Å). Atoms in the order of the SMILES, hydrogens last

## CS(=O)(=O)CC(=O)OP(=O)(O)O

Relaxed:
19
positions
C 1.465 0.296 -1.823
S 1.703 0.718 -0.130
O 2.821 1.599 -0.026
O 1.680 -0.497 0.645
C 0.249 1.669 0.335
C -0.860 0.759 0.783
O -1.394 0.800 1.855
O -1.155 -0.146 -0.180
P -1.637 -1.670 0.206
O -1.789 -2.424 -1.013
O -2.932 -1.505 1.060
O -0.553 -2.095 1.251
H 2.336 -0.299 -2.091
H 0.553 -0.283 -1.932
H 1.440 1.211 -2.409
H 0.566 2.313 1.150
H -0.053 2.269 -0.522
H -2.791 -0.908 1.809
H 0.349 -1.807 1.031

756.9 kJ/mol higher:
19
positions
C 1.489 0.388 -1.991
S 1.667 0.672 -0.014
O 2.792 1.478 0.116
O 1.813 -0.625 0.483
C 0.452 1.603 0.326
C -1.061 0.686 0.903
O -1.459 0.628 1.901
O -1.396 -0.163 -0.131
P -1.716 -1.822 0.348
O -1.727 -2.389 -0.923
O -2.955 -1.588 1.008
O -0.475 -2.212 1.286
H 2.309 -0.278 -2.202
H 0.424 -0.420 -1.930
H 1.398 1.163 -2.322
H 0.552 2.229 1.134
H -0.022 2.178 -0.750
H -2.832 -1.037 1.702
H 0.409 -1.753 0.915